## Acidities of NCC(c1ccccc1)c1ccncc1, computed (gas phase, 298.15 K, ±3 kJ/mol)

| ion formed | atom | deprotonation enthalpy (kJ/mol) |
| --- | --- | --- |
| [NH-]CC(c1ccccc1)c1ccncc1 | N | 1598.4 |